## Bonds broken and formed (computed, isolated molecules, 298.15 K, bond dissociation enthalpies in kJ/mol, ±2 kJ/mol)

NCC1CC(=O)N(N)C1 + CCl → C + NC(Cl)C1CC(=O)N(N)C1
Broken: H-C in NCC1CC(=O)N(N)C1 386.2, C-Cl in CCl 349.7
Formed: H-C in C 438.0, C-Cl in NC(Cl)C1CC(=O)N(N)C1 347.4
ΔH = 735.9 - 785.4 = -49.5 kJ/mol